Calculated geometry (gas phase, Å, at the energy minimum)

34
C10H15N5O4
H 3.1076 2.0168 1.2608
C 2.7122 2.5705 0.4123
H -0.8663 -0.7495 3.3384
H 3.4651 3.2408 0.0139
C -0.0050 -1.2367 0.1290
O -0.7772 -0.1521 -0.3610
H -0.8260 -3.1279 -3.8453
H 0.3611 0.1988 -2.0295
C -0.5042 3.6270 1.7370
N -0.7701 -3.4090 -2.8719
C -0.3443 -2.2643 -2.1210
H -2.4346 3.5350 2.6575
N 0.5704 1.5072 1.5326
C -0.3940 -2.5032 -0.6261
O -1.1441 -1.1286 -2.4421
H 0.2712 -3.3195 -0.3451
H 2.3805 1.8722 -0.3533
C -0.5390 0.9879 2.0865
H -1.3271 0.8271 -2.0200
C 0.5759 2.8162 1.3645
H -0.4792 4.6928 1.5766
N -1.5926 1.6534 2.5280
C -1.5661 2.9831 2.3245
C -0.6800 -0.0026 -1.7570
H 1.6464 -0.1822 0.5575
O 1.6363 3.4176 0.8210
H 0.6846 -2.0707 -2.4461
C -0.5791 -0.4868 2.3228
O -2.1265 -3.7322 -2.5371
H -1.4104 -2.7630 -0.3416
H 1.9472 -1.7634 0.2192
N -0.3388 -1.4512 1.5317
H -2.0574 -4.6486 -2.2632
N 1.4035 -0.9549 -0.0534

Structure: COc1ccnc(/C=N\[C@@]2(N)C[C@@H](NO)OCO2)n1